A distorted molecule, computed positions (Å), relaxed positions (Å), forces (eV/Å, ±0.009) and work on the way back, half of force times distance (eV). Atoms in the order of the SMILES, hydrogens last

**Cc1ccc(/C=C/CF)cc1**

atom,x (Å),y (Å),z (Å),x0 (Å),y0 (Å),z0 (Å),Fx (eV/Å),Fy (eV/Å),Fz (eV/Å),work (eV)
C1,-3.771,-0.691,-1.497,-3.585,-0.586,-1.531,8.714,5.584,-5.253,1.193
C2,-2.261,-0.160,-0.946,-2.234,-0.274,-0.955,-3.720,-5.192,-0.748,0.249
C3,-1.760,1.033,-1.109,-1.744,1.030,-0.942,1.818,2.148,2.289,0.202
C4,-0.463,1.270,-0.326,-0.503,1.319,-0.389,-12.172,8.783,-8.044,0.712
C5,0.203,0.369,0.042,0.293,0.314,0.166,5.311,-12.315,4.016,0.827
C6,1.366,0.759,0.643,1.606,0.668,0.711,10.052,-5.541,3.142,1.565
C7,2.608,-0.259,0.987,2.572,-0.177,1.085,-4.461,5.094,-0.356,0.272
C8,3.806,0.452,1.665,3.861,0.292,1.657,0.311,-7.036,2.038,0.563
F9,4.941,-0.038,1.026,4.924,-0.155,0.874,1.313,0.977,-2.011,0.085
C10,-0.295,-1.080,-0.027,-0.205,-0.993,0.163,8.154,2.695,4.689,0.930
C11,-1.514,-1.254,-0.388,-1.444,-1.277,-0.390,-0.919,0.616,-1.062,-0.038
H12,-3.649,-1.627,-1.791,-3.655,-1.632,-1.822,0.315,-4.045,-1.162,0.027
H13,-3.646,0.016,-2.410,-3.787,0.028,-2.408,-1.894,-1.203,1.321,0.128
H14,-4.366,-0.537,-0.786,-4.374,-0.390,-0.804,-5.324,1.530,5.069,0.088
H15,-2.429,1.796,-1.475,-2.335,1.827,-1.375,0.466,0.474,-0.182,0.020
H16,-0.161,2.229,-0.275,-0.139,2.338,-0.392,0.869,3.123,0.244,0.165
H17,1.913,1.677,0.803,1.800,1.733,0.801,-1.393,0.849,-0.374,0.103
H18,2.526,-1.364,0.906,2.451,-1.250,0.987,0.479,1.052,0.150,0.048
H19,4.129,-0.261,2.601,4.026,-0.104,2.659,-2.056,2.414,-0.678,0.276
H20,3.874,1.477,1.887,3.903,1.380,1.687,-0.372,1.246,-0.211,-0.045
H21,0.601,-1.734,0.689,0.375,-1.793,0.601,-3.407,1.082,-2.736,0.473
H22,-1.702,-2.257,-0.421,-1.808,-2.297,-0.383,-2.085,-2.335,-0.139,0.155

Sum of the work: 7.998 eV. Energy above the relaxed shape: 8.186 eV